Molecules relaxed and distorted: calculated positions (Å); atoms in the order of the SMILES, hydrogens last

NC(=O)[C@@H]1C[C@@H]1/C=C/B(O)O

0.157 eV higher:
atom  x (Å)   y (Å)   z (Å)
N1    1.514   -2.907  0.155
C2    0.354   -2.213  0.022
O3    -0.265  -2.181  -1.027
C4    -0.099  -1.510  1.256
C5    -1.532  -1.086  1.335
C6    -0.482  -0.029  1.162
C7    -0.360  0.698   -0.111
C8    0.070   1.963   -0.223
B9    0.185   2.720   -1.586
O10   0.011   2.121   -2.797
O11   0.477   4.052   -1.645
H12   1.911   -3.313  -0.672
H13   2.088   -2.808  0.970
H14   0.392   -1.798  2.175
H15   -2.124  -1.319  0.462
H16   -1.989  -1.156  2.212
H17   -0.223  0.544   2.043
H18   -0.655  0.131   -0.988
H19   0.344   2.474   0.697
H20   -0.160  1.181   -2.732
H21   0.579   4.444   -0.779

Relaxed:
atom  x (Å)   y (Å)   z (Å)
N1    1.514   -2.907  0.155
C2    0.354   -2.213  0.022
O3    -0.265  -2.181  -1.027
C4    -0.099  -1.510  1.256
C5    -1.532  -1.086  1.335
C6    -0.482  -0.029  1.162
C7    -0.360  0.698   -0.111
C8    0.070   1.963   -0.223
B9    0.185   2.720   -1.586
O10   0.011   2.121   -2.797
O11   0.477   4.052   -1.645
H12   1.911   -3.313  -0.672
H13   2.088   -2.808  0.970
H14   0.392   -1.798  2.175
H15   -2.124  -1.319  0.462
H16   -2.029  -1.162  2.289
H17   -0.223  0.544   2.043
H18   -0.655  0.131   -0.988
H19   0.344   2.474   0.697
H20   -0.160  1.181   -2.732
H21   0.579   4.444   -0.779

CC#C/C=C/[C@@H](C=O)[Si](C)(C)C

Relaxed:
atom  x (Å)   y (Å)   z (Å)
C1    2.371   3.203   -3.739
C2    1.420   2.505   -2.880
C3    0.638   1.915   -2.173
C4    -0.299  1.251   -1.331
C5    -0.273  -0.069  -1.088
C6    -1.232  -0.766  -0.186
C7    -1.544  -2.163  -0.605
O8    -0.799  -2.873  -1.245
Si9   -0.465  -0.863  1.575
C10   -1.551  -1.941  2.646
C11   1.237   -1.596  1.414
C12   -0.404  0.870   2.255
H13   2.785   2.526   -4.485
H14   1.888   4.028   -4.261
H15   3.196   3.609   -3.154
H16   -1.068  1.866   -0.876
H17   0.490   -0.685  -1.547
H18   -2.165  -0.208  -0.068
H19   -2.510  -2.559  -0.244
H20   -1.166  -1.963  3.668
H21   -1.583  -2.968  2.283
H22   -2.574  -1.564  2.688
H23   1.900   -0.929  0.862
H24   1.676   -1.768  2.398
H25   1.202   -2.548  0.885
H26   -1.405  1.296   2.348
H27   0.186   1.523   1.612
H28   0.050   0.872   3.246

1.975 eV higher:
atom  x (Å)   y (Å)   z (Å)
C1    2.380   3.163   -3.719
C2    1.394   2.506   -2.901
C3    0.680   1.978   -2.203
C4    -0.292  1.215   -1.367
C5    -0.256  -0.108  -1.094
C6    -1.267  -0.802  -0.166
C7    -1.604  -2.187  -0.547
O8    -0.787  -2.883  -1.338
Si9   -0.443  -0.891  1.529
C10   -1.566  -1.961  2.627
C11   1.197   -1.610  1.457
C12   -0.450  0.889   2.305
H13   2.805   2.474   -4.481
H14   1.882   4.076   -4.226
H15   3.215   3.618   -3.127
H16   -1.044  1.808   -0.917
H17   0.530   -0.710  -1.536
H18   -2.122  -0.206  -0.037
H19   -2.549  -2.496  -0.246
H20   -1.185  -1.971  3.595
H21   -1.490  -2.952  2.226
H22   -2.593  -1.546  2.730
H23   1.909   -0.981  0.928
H24   1.706   -1.722  2.393
H25   1.224   -2.533  0.828
H26   -1.319  1.326   2.348
H27   0.157   1.505   1.580
H28   0.047   0.884   3.236

C=C[C@@H](N/C=C\C#CC)OC(F)(F)F

Relaxed:
atom  x (Å)   y (Å)   z (Å)
C1    2.782   0.712   2.481
C2    1.816   1.272   1.760
C3    0.519   0.614   1.396
N4    0.239   0.732   0.009
C5    1.164   0.287   -0.921
C6    0.835   -0.119  -2.161
C7    -0.518  -0.185  -2.593
C8    -1.683  -0.235  -2.920
C9    -3.077  -0.313  -3.340
O10   0.599   -0.778  1.835
C11   -0.545  -1.300  2.280
F12   -1.553  -1.173  1.402
F13   -0.362  -2.586  2.516
F14   -0.967  -0.723  3.414
H15   2.695   -0.298  2.852
H16   3.682   1.264   2.709
H17   1.912   2.283   1.388
H18   -0.299  1.083   1.942
H19   -0.717  0.538   -0.248
H20   2.195   0.318   -0.602
H21   1.619   -0.400  -2.846
H22   -3.435  -1.340  -3.311
H23   -3.711  0.285   -2.687
H24   -3.194  0.060   -4.357

1.654 eV higher:
atom  x (Å)   y (Å)   z (Å)
C1    2.782   0.712   2.481
C2    1.816   1.272   1.760
C3    0.519   0.614   1.396
N4    0.239   0.732   0.009
C5    1.164   0.287   -0.921
C6    0.835   -0.119  -2.161
C7    -0.518  -0.185  -2.593
C8    -1.544  -0.229  -2.881
C9    -3.077  -0.313  -3.340
O10   0.599   -0.778  1.835
C11   -0.545  -1.300  2.280
F12   -1.553  -1.173  1.402
F13   -0.362  -2.586  2.516
F14   -0.967  -0.723  3.414
H15   2.695   -0.298  2.852
H16   3.682   1.264   2.709
H17   1.912   2.283   1.388
H18   -0.299  1.083   1.942
H19   -0.717  0.538   -0.248
H20   2.195   0.318   -0.602
H21   1.619   -0.400  -2.846
H22   -3.435  -1.340  -3.311
H23   -3.711  0.285   -2.687
H24   -3.194  0.060   -4.357

C=C[C@@H](CO)N/C=C\c1ccccc1

9.532 eV higher:
atom  x (Å)   y (Å)   z (Å)
C1    0.904   0.505   -2.610
C2    -0.312  0.025   -2.938
C3    -1.519  -0.359  -2.059
C4    -1.958  -1.755  -2.162
O5    -2.960  -2.167  -1.501
N6    -1.242  -0.294  -0.558
C7    -1.090  1.056   -0.197
C8    -0.531  1.508   0.943
C9    0.373   1.011   1.794
C10   1.605   1.739   1.898
C11   2.559   0.933   2.755
C12   2.629   -0.357  3.120
C13   1.451   -1.016  2.679
C14   0.548   -0.479  2.067
H15   1.364   0.676   -3.378
H16   0.891   0.641   -1.314
H17   -0.638  -0.127  -3.936
H18   -2.359  0.483   -2.261
H19   -1.132  -2.493  -2.048
H20   -2.268  -1.883  -3.305
H21   -2.898  -1.602  -0.473
H22   -0.443  -0.672  -0.218
H23   -1.717  1.766   -0.603
H24   -0.783  2.622   1.246
H25   1.739   2.635   1.906
H26   3.670   1.736   3.095
H27   3.465   -0.926  3.612
H28   1.309   -2.119  2.934
H29   -0.445  -1.154  1.573

Relaxed:
atom  x (Å)   y (Å)   z (Å)
C1    0.821   0.451   -2.541
C2    -0.379  0.030   -2.936
C3    -1.515  -0.333  -2.019
C4    -1.948  -1.778  -2.241
O5    -3.092  -2.094  -1.483
N6    -1.233  -0.168  -0.601
C7    -1.264  1.128   -0.094
C8    -0.531  1.627   0.917
C9    0.512   0.924   1.668
C10   1.640   1.633   2.103
C11   2.660   1.003   2.801
C12   2.574   -0.356  3.091
C13   1.453   -1.071  2.688
C14   0.431   -0.438  1.987
H15   1.593   0.675   -3.262
H16   1.061   0.599   -1.497
H17   -0.582  -0.087  -3.996
H18   -2.378  0.300   -2.246
H19   -1.109  -2.439  -1.993
H20   -2.200  -1.936  -3.289
H21   -2.938  -1.724  -0.607
H22   -0.409  -0.682  -0.315
H23   -1.982  1.769   -0.590
H24   -0.690  2.669   1.159
H25   1.712   2.690   1.880
H26   3.521   1.571   3.122
H27   3.368   -0.849  3.634
H28   1.365   -2.121  2.928
H29   -0.460  -0.996  1.731